Proton affinities, computed (isolated molecules, 298.15 K, ±0.5 kcal/mol):

**C=CCOC(C=C)C(=O)O**

ion formed: atom | proton affinity (kcal/mol)
C=CC[OH+]C(C=C)C(=O)O: O | 200.8
C=CCOC(C=C)C(O)=[OH+]: O | 200.2
C=CCOC(C=C)C(=O)[OH2+]: O | 181.7

**COC(=O)C(CBr)C(=O)NCCO**

COC(=O)C(CBr)C(=[OH+])NCCO: O | 220.2